## Calculated geometry of FC(F)/C=C/C=N\S, C4H5F2NS (isolated molecules, Å, at the energy minimum)

Rotational constants (GHz): 4.727, 0.564, 0.554

13
FC(F)/C=C/C=N\S C4H5F2NS
C 0.14 0.03 0.08
C 0.77 -0.22 1.37
H -1.74 -0.80 0.58
N 1.97 0.06 1.73
C -1.77 -0.08 -1.49
F -2.88 0.69 -1.33
S 3.00 0.80 0.60
H 4.04 0.86 1.44
H -1.11 0.41 -2.21
F -2.18 -1.25 -2.03
C -1.12 -0.32 -0.17
H 0.16 -0.69 2.13
H 0.73 0.51 -0.70